# Conformers (calculated, isolated molecules, atoms numbered as in the SMILES, hydrogens last, ±0.4 kJ/mol)

## CNc1ccc([C@H](C)[C@@]2(N)CSC[C@H](S(N)(=O)=O)C2)cc1

conformer,shape,relative energy (kJ/mol)
1,C1-N2-C3-C4 19°; C5-C6-C7-C8 -111°; C6-C7-C9-N10 81°; C7-C9-N10-H32 67°; C13-C14-S15-N16 174°; C7 on C9 axial; N10 on C9 equatorial; S15 on C14 equatorial,0.0
2,C1-N2-C3-C4 -18°; C5-C6-C7-C8 -138°; C6-C7-C9-N10 -180°; C7-C9-N10-H32 -74°; C13-C14-S15-N16 -64°,15.8
3,C1-N2-C3-C4 -18°; C5-C6-C7-C8 -135°; C6-C7-C9-N10 60°; C7-C9-N10-H32 -70°; C13-C14-S15-N16 56°,16.1
4,C1-N2-C3-C4 165°; C5-C6-C7-C8 48°; C6-C7-C9-N10 61°; C7-C9-N10-H32 -72°; C13-C14-S15-N16 172°,17.0
5,C1-N2-C3-C4 164°; C5-C6-C7-C8 -134°; C6-C7-C9-N10 180°; C7-C9-N10-H32 172°; C13-C14-S15-N16 60°,17.0

## CNc1ccc([C@H](C)[C@@]2(N)CSC[C@@H](S(N)(=O)=O)C2)cc1

conformer,shape,relative energy (kJ/mol)
1,C1-N2-C3-C4 165°; C5-C6-C7-C8 -133°; C6-C7-C9-N10 64°; C7-C9-N10-H32 166°; C13-C14-S15-N16 -172°; C7 on C9 equatorial; N10 on C9 axial; S15 on C14 equatorial,0.0
2,C1-N2-C3-C4 163°; C5-C6-C7-C8 45°; C6-C7-C9-N10 62°; C7-C9-N10-H32 -74°; C13-C14-S15-N16 -61°; C7 on C9 equatorial; N10 on C9 axial; S15 on C14 equatorial,1.0
3,C1-N2-C3-C4 -164°; C5-C6-C7-C8 -136°; C6-C7-C9-N10 -58°; C7-C9-N10-H32 166°; C13-C14-S15-N16 -173°; C7 on C9 equatorial; N10 on C9 axial; S15 on C14 equatorial,4.0
4,C1-N2-C3-C4 -165°; C5-C6-C7-C8 -135°; C6-C7-C9-N10 -58°; C7-C9-N10-H32 166°; C13-C14-S15-N16 -61°; C7 on C9 equatorial; N10 on C9 axial; S15 on C14 equatorial,4.6
5,C1-N2-C3-C4 -18°; C5-C6-C7-C8 -134°; C6-C7-C9-N10 -176°; C7-C9-N10-H32 160°; C13-C14-S15-N16 62°; C7 on C9 equatorial; N10 on C9 axial; S15 on C14 equatorial,6.7

## CNc1ccc(/C(Cl)=C/n2cnnn2)cc1/C=N/O

conformer,shape,relative energy (kJ/mol)
1,C1-N2-C3-C4 0°; C5-C6-C7-Cl8 -149°; C7-C9-N10-C11 5°; C15-C16-C17-N18 180°; C17-N18-O19-H30 180°; hydrogen bond N2-H···N18 1.94 Å,0.0
2,C1-N2-C3-C4 10°; C5-C6-C7-Cl8 34°; C7-C9-N10-C11 22°; C15-C16-C17-N18 -29°; C17-N18-O19-H30 179°,21.3

## CNc1ccc(C(F)(F)F)c(C)c1

conformer,shape,relative energy (kJ/mol)
1,C1-N2-C3-C4 -16°; C5-C6-C7-F8 -123°,0.0
2,C1-N2-C3-C4 165°; C5-C6-C7-F8 123°,0.5

## CNc1ccc(C(F)(F)F)o1

conformer,shape,relative energy (kJ/mol)
1,C1-N2-C3-C4 15°; C5-C6-C7-F8 3°,0.0
2,C1-N2-C3-C4 152°; C5-C6-C7-F8 4°,5.5

## CNc1ccc(C(F)F)c(Nc2nc(C(N)=O)no2)c1

conformer,shape,relative energy (kJ/mol)
1,C1-N2-C3-C4 168°; C5-C6-C7-F8 -117°; C6-C10-N11-C12 -176°; C10-N11-C12-N13 2°; N13-C14-C15-N16 180°,0.0
2,C1-N2-C3-C4 -15°; C5-C6-C7-F8 -123°; C6-C10-N11-C12 179°; C10-N11-C12-N13 1°; N13-C14-C15-N16 -179°,1.0
3,C1-N2-C3-C4 -169°; C5-C6-C7-F8 126°; C6-C10-N11-C12 -171°; C10-N11-C12-N13 7°; N13-C14-C15-N16 176°,5.4
4,C1-N2-C3-C4 -15°; C5-C6-C7-F8 -7°; C6-C10-N11-C12 168°; C10-N11-C12-N13 -6°; N13-C14-C15-N16 -180°,6.3
5,C1-N2-C3-C4 14°; C5-C6-C7-F8 127°; C6-C10-N11-C12 -167°; C10-N11-C12-N13 4°; N13-C14-C15-N16 4°,8.1